## Calculated conformers (gas phase, atoms numbered as in the SMILES, hydrogens last, machine-learned potential, ±0.1 kcal/mol)

### NS(=O)(=O)[C@H]1CC[C@H]2NCCC[C@@H]2O1

conformer	shape	relative energy (kcal/mol)
1	H15-N1-S2-O3 176°; N1-S2-C5-C6 180°; S2 on C5 axial; N9 on C8 equatorial; C12 on C13 equatorial; C7 on C8 equatorial; O14 on C13 equatorial	0.00
2	H15-N1-S2-O3 126°; N1-S2-C5-C6 69°; S2 on C5 axial; N9 on C8 equatorial; C12 on C13 equatorial; C7 on C8 equatorial; O14 on C13 equatorial	1.88
3	H15-N1-S2-O3 130°; N1-S2-C5-C6 -59°; S2 on C5 axial; N9 on C8 equatorial; C12 on C13 equatorial; C7 on C8 equatorial; O14 on C13 equatorial	3.02
4	H15-N1-S2-O3 126°; N1-S2-C5-C6 -58°; S2 on C5 axial; N9 on C8 equatorial; C12 on C13 equatorial; C7 on C8 equatorial; O14 on C13 equatorial	3.68
5	H15-N1-S2-O3 -18°; N1-S2-C5-C6 178°	3.85

### CC(C)(C=O)[C@@H]1C[C@H](CN)C1

conformer	shape	relative energy (kcal/mol)
1	C1-C2-C4-O5 -125°; C1-C2-C6-C7 177°; C7-C8-C9-N10 69°; C8-C9-N10-H25 180°	0.00
2	C1-C2-C4-O5 -5°; C1-C2-C6-C7 53°; C7-C8-C9-N10 66°; C8-C9-N10-H25 -57°	0.03
3	C1-C2-C4-O5 -134°; C1-C2-C6-C7 -64°; C7-C8-C9-N10 -53°; C8-C9-N10-H25 167°	0.04
4	C1-C2-C4-O5 4°; C1-C2-C6-C7 56°; C7-C8-C9-N10 67°; C8-C9-N10-H25 -177°	0.15
5	C1-C2-C4-O5 -122°; C1-C2-C6-C7 175°; C7-C8-C9-N10 -54°; C8-C9-N10-H25 -58°	0.53